# Conformers (calculated, gas phase, atoms numbered as in the SMILES, hydrogens last, from a machine-learned potential, ±0.1 kcal/mol)

## C=CCO[C@H](C=C)C(F)F

| conformer | shape | ΔE (kcal/mol) |
| --- | --- | --- |
| 1 | C1-C2-C3-O4 -122°; C2-C3-O4-C5 70°; C3-O4-C5-C6 -139°; O4-C5-C6-C7 4°; O4-C5-C8-F9 -64° | 0.00 |
| 2 | C1-C2-C3-O4 -127°; C2-C3-O4-C5 176°; C3-O4-C5-C6 -86°; O4-C5-C6-C7 -9°; O4-C5-C8-F9 -68° | 0.50 |
| 3 | C1-C2-C3-O4 1°; C2-C3-O4-C5 178°; C3-O4-C5-C6 -140°; O4-C5-C6-C7 4°; O4-C5-C8-F9 178° | 0.63 |
| 4 | C1-C2-C3-O4 -9°; C2-C3-O4-C5 -80°; C3-O4-C5-C6 -73°; O4-C5-C6-C7 123°; O4-C5-C8-F9 -171° | 0.92 |
| 5 | C1-C2-C3-O4 6°; C2-C3-O4-C5 79°; C3-O4-C5-C6 -145°; O4-C5-C6-C7 130°; O4-C5-C8-F9 -62° | 1.26 |

## C=CCO[C@H](C=C)C(N)=O

| conformer | shape | ΔE (kcal/mol) |
| --- | --- | --- |
| 1 | C1-C2-C3-O4 1°; C2-C3-O4-C5 -171°; C3-O4-C5-C6 -157°; O4-C5-C6-C7 6°; O4-C5-C8-N9 16° | 0.00 |
| 2 | C1-C2-C3-O4 -125°; C2-C3-O4-C5 176°; C3-O4-C5-C6 -84°; O4-C5-C6-C7 -6°; O4-C5-C8-N9 5° | 0.42 |
| 3 | C1-C2-C3-O4 -125°; C2-C3-O4-C5 -172°; C3-O4-C5-C6 -69°; O4-C5-C6-C7 126°; O4-C5-C8-N9 12° | 0.97 |
| 4 | C1-C2-C3-O4 6°; C2-C3-O4-C5 81°; C3-O4-C5-C6 -157°; O4-C5-C6-C7 133°; O4-C5-C8-N9 24° | 1.45 |
| 5 | C1-C2-C3-O4 -124°; C2-C3-O4-C5 -172°; C3-O4-C5-C6 -159°; O4-C5-C6-C7 -140°; O4-C5-C8-N9 25° | 1.76 |

## C=CCO[C@H](C=C)C1CCC1

| conformer | shape | ΔE (kcal/mol) |
| --- | --- | --- |
| 1 | C1-C2-C3-O4 124°; C2-C3-O4-C5 -71°; C3-O4-C5-C6 -71°; O4-C5-C6-C7 124°; O4-C5-C8-C9 -173° | 0.00 |
| 2 | C1-C2-C3-O4 0°; C2-C3-O4-C5 -179°; C3-O4-C5-C6 -70°; O4-C5-C6-C7 123°; O4-C5-C8-C9 52° | 0.43 |
| 3 | C1-C2-C3-O4 -3°; C2-C3-O4-C5 171°; C3-O4-C5-C6 -81°; O4-C5-C6-C7 -12°; O4-C5-C8-C9 -54° | 0.47 |
| 4 | C1-C2-C3-O4 -127°; C2-C3-O4-C5 -175°; C3-O4-C5-C6 -69°; O4-C5-C6-C7 126°; O4-C5-C8-C9 -171° | 0.64 |
| 5 | C1-C2-C3-O4 128°; C2-C3-O4-C5 180°; C3-O4-C5-C6 -69°; O4-C5-C6-C7 127°; O4-C5-C8-C9 -171° | 0.73 |